**Computed bond dissociation enthalpies (gas phase, 298.15 K, some bonds left out, ±0.02 eV)**

**COC**

bond: radicals formed | bond dissociation enthalpy (eV)
C-O: [CH3] + C[O] | 3.622
C-H: [CH2]OC + [H] | 4.166

**COC(=O)COCBr**

C-O: [CH3] + [O]C(=O)COCBr | 3.905
C-O: C[O] + O=[C]COCBr | 4.349
C-C: CO[C]=O + [CH2]OCBr | 3.902
C-O: [CH2]C(=O)OC + [O]CBr | 3.469
C-O: COC(=O)C[O] + [CH2]Br | 3.854
C-Br: [CH2]OCC(=O)OC + [Br] | 3.056
C-H: [CH2]OC(=O)COCBr + [H] | 4.333
C-H: COC(=O)[CH]OCBr + [H] | 3.967
C-H: COC(=O)CO[CH]Br + [H] | 4.262

**COC(=O)COCCO**

C-O: C[O] + O=[C]COCCO | 4.348
C-C: CO[C]=O + [CH2]OCCO | 3.860
C-O: [CH2]C(=O)OC + [O]CCO | 3.503
C-O: COC(=O)C[O] + [CH2]CO | 3.898
C-C: [CH2]OCC(=O)OC + [CH2]O | 3.774
C-O: [CH2]COCC(=O)OC + [OH] | 4.209
C-H: [CH2]OC(=O)COCCO + [H] | 4.333
C-H: COC(=O)[CH]OCCO + [H] | 3.836
C-H: COC(=O)CO[CH]CO + [H] | 4.214
C-H: COC(=O)COC[CH]O + [H] | 4.077
O-H: COC(=O)COCC[O] + [H] | 4.676

**COC(=O)COCCl**

C-O: [CH3] + [O]C(=O)COCCl | 3.897
C-O: C[O] + O=[C]COCCl | 4.344
C-C: CO[C]=O + [CH2]OCCl | 3.898
C-O: [CH2]C(=O)OC + [O]CCl | 3.458
C-O: COC(=O)C[O] + [CH2]Cl | 3.820
C-Cl: [CH2]OCC(=O)OC + [Cl] | 3.668
C-H: [CH2]OC(=O)COCCl + [H] | 4.331
C-H: COC(=O)[CH]OCCl + [H] | 3.969
C-H: COC(=O)CO[CH]Cl + [H] | 4.262